Computed loss of hydrogen from the alcohol by substituent (gas phase, 298.15 K, ±3 kJ/mol)

| substituent | molecule | product | reaction enthalpy (kJ/mol) |
| --- | --- | --- | --- |
| tert-butyl | COP(=O)(OC)OCC(O)CC(C)(C)C | COP(=O)(OC)OCC(=O)CC(C)(C)C + [H][H] | 76.3 |
| H | COP(=O)(OC)OCC(C)O | COP(=O)(OC)OCC(C)=O + [H][H] | 80.0 |
| isopropyl | COP(=O)(OC)OCC(O)CC(C)C | COP(=O)(OC)OCC(=O)CC(C)C + [H][H] | 69.4 |
| methylthio | COP(=O)(OC)OCC(O)CSC | COP(=O)(OC)OCC(=O)CSC + [H][H] | 81.8 |
| methoxy | COCC(O)COP(=O)(OC)OC | COCC(=O)COP(=O)(OC)OC + [H][H] | 84.6 |
| fluoro | COP(=O)(OC)OCC(O)CF | COP(=O)(OC)OCC(=O)CF + [H][H] | 91.2 |
| trifluoromethyl | COP(=O)(OC)OCC(O)CC(F)(F)F | COP(=O)(OC)OCC(=O)CC(F)(F)F + [H][H] | 95.5 |